Conformers of C=CCC/C(=N\C)NC(C)=O, computed (gas phase, atoms numbered as in the SMILES, hydrogens last, machine-learned potential, ±0.1 kcal/mol)

conformer,shape,energy above the lowest (kcal/mol)
1,C1-C2-C3-C4 -118°; C2-C3-C4-C5 -176°; C3-C4-C5-N6 -98°; C4-C5-N8-C9 1°; C5-N8-C9-C10 -179°,0.00
2,C1-C2-C3-C4 -111°; C2-C3-C4-C5 63°; C3-C4-C5-N6 -108°; C4-C5-N8-C9 16°; C5-N8-C9-C10 173°,0.30
3,C1-C2-C3-C4 -113°; C2-C3-C4-C5 -176°; C3-C4-C5-N6 98°; C4-C5-N8-C9 -2°; C5-N8-C9-C10 -177°,0.40
4,C1-C2-C3-C4 2°; C2-C3-C4-C5 176°; C3-C4-C5-N6 -96°; C4-C5-N8-C9 -1°; C5-N8-C9-C10 -179°,0.60
5,C1-C2-C3-C4 -118°; C2-C3-C4-C5 67°; C3-C4-C5-N6 88°; C4-C5-N8-C9 -12°; C5-N8-C9-C10 -180°,0.93